**Bonds broken and formed, computed (gas phase, 298.15 K, bond dissociation enthalpies in kJ/mol, machine-learned potential, ±2 kJ/mol)**

COP(OC)OCP(C)C + water, O -> COP(OC)OCO + CPC; broken C-P in COP(OC)OCP(C)C 295.1, O-H in water, O 496.4; formed C-O in COP(OC)OCO 415.8, P-H in CPC 335.3; ΔH 791.5 - 751.1 = 40.4 kJ/mol